Distorted molecules, computed positions (Å), relaxed positions (Å), forces (eV/Å, ±0.009) and work on the way back, half of force times distance (eV). Atoms in the order of the SMILES, hydrogens last

C=C(C)c1ccc(S(C)(=O)=O)[nH]1

Positions:
C1 -0.552 -2.312 -1.785
C2 -1.276 -1.365 -1.494
C3 -2.725 -1.205 -1.825
C4 -0.789 -0.192 -0.675
C5 -1.382 0.964 -0.145
C6 -0.539 1.737 0.567
C7 0.701 0.985 0.437
S8 2.292 1.251 1.139
C9 2.314 0.825 2.740
O10 2.431 2.755 1.186
O11 3.154 0.618 0.342
N12 0.559 -0.088 -0.256
H13 -0.941 -3.136 -2.445
H14 0.513 -2.379 -1.564
H15 -3.022 -1.990 -2.508
H16 -2.814 -0.289 -2.488
H17 -3.379 -1.154 -1.027
H18 -2.434 1.067 -0.165
H19 -0.649 2.633 1.135
H20 1.498 1.277 3.305
H21 3.335 0.880 3.212
H22 2.126 -0.372 2.751
H23 1.377 -0.682 -0.579

Relaxed positions:
C1 -0.525 -2.327 -1.846
C2 -1.270 -1.278 -1.473
C3 -2.706 -1.146 -1.885
C4 -0.744 -0.197 -0.644
C5 -1.404 0.896 -0.098
C6 -0.460 1.666 0.616
C7 0.749 1.019 0.485
S8 2.322 1.373 1.121
C9 2.285 0.739 2.769
O10 2.478 2.791 1.209
O11 3.242 0.565 0.369
N12 0.564 -0.109 -0.265
H13 -0.943 -3.107 -2.466
H14 0.507 -2.445 -1.546
H15 -3.010 -1.999 -2.485
H16 -2.860 -0.237 -2.468
H17 -3.356 -1.089 -1.012
H18 -2.452 1.110 -0.210
H19 -0.624 2.584 1.152
H20 1.532 1.279 3.336
H21 3.276 0.917 3.183
H22 2.069 -0.324 2.735
H23 1.329 -0.681 -0.582

Forces:
C1 4.398 -7.224 -3.314
C2 -4.502 7.795 3.606
C3 1.252 0.681 -3.591
C4 1.801 -0.271 0.113
C5 -2.343 -2.172 -1.259
C6 4.240 -1.264 0.521
C7 0.174 4.000 3.342
S8 -5.299 11.430 1.415
C9 0.143 -5.121 3.015
O10 -0.469 -3.384 0.210
O11 5.950 -5.439 -4.591
N12 -0.992 -3.903 -2.968
H13 0.470 0.797 0.899
H14 -0.285 0.006 0.072
H15 -0.200 -0.478 0.127
H16 -0.104 -0.688 1.068
H17 -1.107 0.207 1.699
H18 -0.850 0.422 -0.336
H19 -0.171 0.214 0.041
H20 0.399 0.169 -0.131
H21 -1.059 0.601 -0.700
H22 0.177 2.494 0.099
H23 -1.622 1.124 0.663

Work:
C1 0.215
C2 0.363
C3 0.140
C4 0.043
C5 0.070
C6 0.225
C7 0.152
S8 0.605
C9 0.262
O10 -0.070
O11 0.344
N12 0.052
H13 0.002
H14 0.001
H15 0.002
H16 -0.005
H17 0.007
H18 0.024
H19 -0.007
H20 0.005
H21 0.053
H22 0.054
H23 0.038

Sum of the work: 2.576 eV. Energy above the relaxed shape: 2.550 eV

NC(=O)CC(=O)c1ccc(F)cc1

Positions:
N1 -0.716 2.055 2.570
C2 -1.195 0.841 2.256
O3 -1.178 -0.168 2.963
C4 -1.787 0.802 0.835
C5 -0.680 1.098 -0.182
O6 -0.500 2.266 -0.558
C7 0.119 -0.002 -0.725
C8 0.946 0.254 -1.827
C9 1.718 -0.764 -2.331
C10 1.717 -1.984 -1.727
F11 2.457 -2.990 -2.237
C12 0.873 -2.307 -0.657
C13 0.101 -1.287 -0.148
H14 -0.628 2.772 1.913
H15 -0.227 2.124 3.458
H16 -2.199 -0.180 0.683
H17 -2.570 1.583 0.698
H18 0.929 1.223 -2.234
H19 2.385 -0.609 -3.202
H20 0.948 -3.259 -0.180
H21 -0.503 -1.467 0.742

Relaxed positions:
N1 -0.711 2.052 2.586
C2 -1.192 0.838 2.223
O3 -1.164 -0.143 2.941
C4 -1.788 0.805 0.821
C5 -0.712 1.110 -0.203
O6 -0.514 2.263 -0.542
C7 0.110 -0.007 -0.730
C8 0.934 0.235 -1.834
C9 1.729 -0.774 -2.351
C10 1.698 -2.016 -1.736
F11 2.467 -2.993 -2.231
C12 0.909 -2.285 -0.633
C13 0.103 -1.270 -0.134
H14 -0.610 2.778 1.898
H15 -0.199 2.118 3.447
H16 -2.242 -0.169 0.676
H17 -2.542 1.584 0.731
H18 0.935 1.222 -2.272
H19 2.365 -0.618 -3.210
H20 0.931 -3.266 -0.185
H21 -0.505 -1.462 0.740

Forces:
N1 0.444 -1.027 2.243
C2 -0.584 -1.209 -0.570
O3 0.152 1.354 -0.469
C4 0.141 0.616 -0.111
C5 -0.584 1.626 -0.377
O6 -0.133 -1.300 0.601
C7 0.354 -0.561 -0.013
C8 -0.646 -0.818 1.032
C9 1.374 0.667 -1.558
C10 -0.798 -1.737 0.514
F11 0.042 0.454 0.068
C12 0.928 0.787 -0.380
C13 -0.498 0.467 0.382
H14 0.049 0.921 -1.038
H15 -0.198 0.141 -0.436
H16 -0.227 -0.214 -0.012
H17 0.626 -0.572 0.191
H18 0.110 0.945 -0.538
H19 -0.561 -0.101 0.672
H20 -0.117 -0.454 0.041
H21 0.123 0.013 -0.248

Work:
N1 0.021
C2 0.010
O3 0.023
C4 0.002
C5 0.023
O6 0.008
C7 0.000
C8 0.008
C9 0.020
C10 0.033
F11 0.000
C12 0.021
C13 0.006
H14 0.011
H15 -0.001
H16 0.004
H17 0.012
H18 0.010
H19 0.003
H20 0.002
H21 0.000

Sum of the work: 0.216 eV. Energy above the relaxed shape: 0.216 eV

Cc1ccc(-c2cc(CN)no2)cc1

Positions:
C1 3.677 2.158 -2.634
C2 2.605 1.292 -1.758
C3 2.692 0.047 -1.663
C4 1.651 -0.694 -0.681
C5 0.721 0.008 -0.186
C6 -0.387 -0.830 0.550
C7 -1.560 -0.400 1.244
C8 -1.982 -1.498 1.671
C9 -3.322 -1.637 2.451
N10 -4.375 -0.946 1.774
N11 -1.079 -2.742 1.355
O12 -0.133 -2.003 0.680
C13 0.619 1.386 -0.324
C14 1.434 1.955 -1.216
H15 4.127 2.996 -1.796
H16 3.217 2.641 -3.494
H17 4.371 1.556 -2.767
H18 3.577 -0.383 -1.767
H19 1.828 -1.741 -0.396
H20 -1.908 0.628 1.209
H21 -3.381 -2.801 2.642
H22 -2.983 -1.324 3.551
H23 -4.777 -1.649 0.885
H24 -5.212 -1.219 2.448
H25 -0.507 1.881 -0.320
H26 1.307 2.842 -1.366

Relaxed positions:
C1 3.641 2.137 -2.485
C2 2.598 1.381 -1.713
C3 2.752 0.029 -1.418
C4 1.788 -0.667 -0.698
C5 0.639 -0.015 -0.255
C6 -0.381 -0.726 0.506
C7 -1.529 -0.333 1.123
C8 -2.042 -1.531 1.681
C9 -3.285 -1.717 2.488
N10 -4.406 -1.048 1.829
N11 -1.278 -2.560 1.413
O12 -0.213 -2.054 0.669
C13 0.475 1.343 -0.548
C14 1.441 2.026 -1.266
H15 4.061 2.944 -1.884
H16 3.215 2.585 -3.383
H17 4.455 1.481 -2.786
H18 3.640 -0.488 -1.756
H19 1.926 -1.715 -0.478
H20 -1.959 0.648 1.181
H21 -3.422 -2.787 2.655
H22 -3.143 -1.245 3.461
H23 -4.619 -1.515 0.957
H24 -5.234 -1.113 2.405
H25 -0.415 1.859 -0.216
H26 1.297 3.077 -1.486

Forces:
C1 -6.646 5.950 6.094
C2 -0.807 8.418 -2.394
C3 -4.129 -6.412 5.180
C4 7.427 -1.664 -4.583
C5 -6.102 -0.534 3.927
C6 0.974 8.418 -0.705
C7 4.705 5.344 -4.460
C8 -3.641 -9.872 3.643
C9 4.508 -3.497 1.822
N10 -4.737 -3.324 -0.495
N11 -3.453 4.752 1.310
O12 1.641 -6.062 -0.111
C13 -4.756 1.078 -1.671
C14 3.264 -7.764 1.382
H15 -1.312 -1.982 -2.622
H16 0.267 -0.111 0.164
H17 6.507 -5.216 -2.055
H18 3.443 -2.519 -1.301
H19 -0.209 0.579 -0.647
H20 -0.199 -0.561 0.330
H21 -0.592 1.969 -0.617
H22 -1.536 0.269 -2.214
H23 1.970 2.471 2.897
H24 1.606 1.388 -1.644
H25 3.086 -1.029 0.938
H26 -1.281 9.913 -2.170

Work:
C1 0.511
C2 0.324
C3 0.568
C4 0.525
C5 0.121
C6 0.456
C7 0.522
C8 0.290
C9 0.257
N10 0.229
N11 0.814
O12 0.090
C13 0.506
C14 -0.299
H15 0.210
H16 0.012
H17 0.488
H18 0.234
H19 0.024
H20 -0.005
H21 0.022
H22 0.233
H23 0.425
H24 0.091
H25 0.202
H26 1.301

Sum of the work: 8.153 eV. Energy above the relaxed shape: 8.247 eV

CSCC(=O)N(C)CN

Positions:
C1 2.011 -0.211 2.292
S2 2.144 -0.581 0.601
C3 0.686 -1.613 0.307
C4 -0.599 -0.817 0.409
O5 -1.228 -0.829 1.458
N6 -1.019 -0.101 -0.671
C7 -2.204 0.718 -0.487
C8 -0.187 0.216 -1.829
N9 0.537 1.462 -1.780
H10 1.803 -0.983 2.948
H11 0.882 0.431 2.397
H12 2.646 0.541 2.608
H13 0.832 -2.082 -0.663
H14 0.637 -2.386 1.070
H15 -2.614 0.958 -1.466
H16 -1.980 1.644 0.046
H17 -2.936 0.167 0.093
H18 0.527 -0.587 -1.978
H19 -0.845 0.238 -2.696
H20 1.182 1.458 -0.999
H21 -0.088 2.250 -1.677

Relaxed positions:
C1 1.824 -0.104 2.309
S2 2.144 -0.581 0.601
C3 0.686 -1.613 0.307
C4 -0.599 -0.817 0.409
O5 -1.228 -0.829 1.458
N6 -1.019 -0.101 -0.671
C7 -2.204 0.718 -0.487
C8 -0.187 0.216 -1.829
N9 0.537 1.462 -1.780
H10 1.803 -0.983 2.948
H11 0.882 0.431 2.397
H12 2.646 0.541 2.608
H13 0.832 -2.082 -0.663
H14 0.637 -2.386 1.070
H15 -2.614 0.958 -1.466
H16 -1.980 1.644 0.046
H17 -2.936 0.167 0.093
H18 0.527 -0.587 -1.978
H19 -0.845 0.238 -2.696
H20 1.182 1.458 -0.999
H21 -0.088 2.250 -1.677

Forces:
C1 -5.898 2.846 -0.476
S2 0.821 -0.516 -1.297
C3 -0.066 0.068 0.196
C4 -0.025 0.022 0.048
O5 -0.014 -0.012 0.034
N6 0.031 -0.001 -0.053
C7 -0.001 0.010 -0.006
C8 -0.014 -0.019 0.031
N9 0.027 0.017 0.022
H10 0.406 -1.757 1.155
H11 2.890 -1.641 -0.172
H12 1.801 0.950 0.528
H13 0.053 0.039 0.023
H14 0.008 -0.008 -0.014
H15 0.006 0.001 0.008
H16 -0.004 -0.008 -0.006
H17 -0.003 -0.001 0.007
H18 -0.008 0.013 -0.008
H19 0.002 -0.007 -0.003
H20 -0.018 0.011 -0.011
H21 0.005 -0.006 -0.004

Work:
C1 0.700
S2 0.000
C3 0.000
C4 0.000
O5 0.000
N6 0.000
C7 0.000
C8 0.000
N9 0.000
H10 0.000
H11 0.000
H12 0.000
H13 0.000
H14 0.000
H15 0.000
H16 0.000
H17 0.000
H18 0.000
H19 0.000
H20 0.000
H21 0.000

Sum of the work: 0.700 eV. Energy above the relaxed shape: 0.857 eV

C=C(C)C[C@H](S)C#N

Positions:
C1 1.268 -1.810 0.354
C2 0.507 -1.004 -0.300
C3 0.889 -0.470 -1.700
C4 -0.728 -0.410 0.295
C5 -0.740 1.022 0.398
S6 0.646 1.608 1.301
C7 -2.060 1.610 0.948
N8 -3.009 1.939 1.441
H9 1.039 -2.046 1.424
H10 2.252 -2.235 -0.001
H11 1.751 -1.013 -2.033
H12 0.998 0.584 -1.739
H13 0.043 -0.712 -2.458
H14 -0.928 -0.813 1.278
H15 -1.647 -0.688 -0.321
H16 -0.690 1.490 -0.629
H17 0.253 2.932 1.454

Relaxed positions:
C1 1.301 -1.789 0.389
C2 0.522 -0.957 -0.305
C3 0.861 -0.509 -1.695
C4 -0.754 -0.427 0.288
C5 -0.765 1.106 0.393
S6 0.679 1.638 1.377
C7 -2.007 1.566 1.004
N8 -2.998 1.924 1.484
H9 1.043 -2.094 1.394
H10 2.215 -2.184 -0.034
H11 1.749 -1.018 -2.063
H12 1.055 0.566 -1.723
H13 0.035 -0.709 -2.381
H14 -0.910 -0.846 1.282
H15 -1.603 -0.715 -0.335
H16 -0.695 1.546 -0.601
H17 0.275 2.905 1.523

Forces:
C1 2.711 -2.444 2.690
C2 -0.930 2.752 -2.642
C3 -2.482 -2.131 -0.357
C4 -2.077 -2.960 -0.538
C5 -2.268 4.522 -1.673
S6 0.988 1.509 1.207
C7 5.739 -2.890 -2.273
N8 -4.167 1.647 1.972
H9 0.089 0.022 -1.119
H10 -1.373 0.626 0.130
H11 0.585 0.115 -0.257
H12 0.444 0.909 0.164
H13 1.228 0.310 1.219
H14 0.139 -0.373 0.315
H15 1.138 0.129 0.539
H16 -0.004 -0.562 0.853
H17 0.239 -1.183 -0.231

Work:
C1 0.066
C2 0.064
C3 0.075
C4 0.054
C5 0.222
S6 0.085
C7 0.152
N8 0.007
H9 0.016
H10 0.039
H11 0.003
H12 0.006
H13 0.042
H14 0.008
H15 0.020
H16 -0.004
H17 0.011

Sum of the work: 0.868 eV. Energy above the relaxed shape: 0.851 eV